## Calculated conformers of C#C[C@]12CCCC[C@H]1[C@@H](C(N)=O)[C@H](OC(F)(F)F)N2 (gas phase, atoms numbered as in the SMILES, hydrogens last, machine-learned potential, ±0.004 eV)

conformer: shape | ΔE (eV)
1: C8-C9-C10-N11 -83°; C9-C10-N11-H31 -17°; C9-C13-O14-C15 89°; C13-O14-C15-F16 -59°; C2 on C3 equatorial; N19 on C3 axial; C9 on C8 equatorial | 0.000
2: C8-C9-C10-N11 153°; C9-C10-N11-H31 169°; C9-C13-O14-C15 156°; C13-O14-C15-F16 -67°; C2 on C3 equatorial; N19 on C3 axial; C9 on C8 equatorial | 0.007
3: C8-C9-C10-N11 -85°; C9-C10-N11-H31 -16°; C9-C13-O14-C15 155°; C13-O14-C15-F16 -66°; C2 on C3 equatorial; N19 on C3 axial; C9 on C8 equatorial | 0.068
4: C8-C9-C10-N11 85°; C9-C10-N11-H31 -176°; C9-C13-O14-C15 109°; C13-O14-C15-F16 -177°; hydrogen bond N11-H···N19 2.20 Å | 0.074
5: C8-C9-C10-N11 -87°; C9-C10-N11-H31 -20°; C9-C13-O14-C15 82°; C13-O14-C15-F16 -64°; C2 on C3 equatorial; N19 on C3 axial; C9 on C8 equatorial | 0.108